Calculated heats of reaction (gas phase, 298.15 K, ±3 kJ/mol)

| reaction | ΔH (kJ/mol) | ΔG (kJ/mol) |
| --- | --- | --- |
| CCN (ethylamine) + COC(=O)OCS(C)(=O)=O ⇌ CS(=O)(=O)COC(=O)OCCN + C (methane) | -28 | -14 |
| CS(=O)(=O)COC(=O)OCC(N)Cl + Cl (hydrogen chloride) ⇌ CS(=O)(=O)COC(=O)OCCN + ClCl (chlorine) | 137 | 136 |
| CS(=O)(=O)COC(=O)O + NCCO (ethanolamine) ⇌ CS(=O)(=O)COC(=O)OCCN + O (water) | -17 | -7 |
| CS(=O)(=O)CO + NCCOC(=O)O ⇌ CS(=O)(=O)COC(=O)OCCN + O (water) | 2 | 12 |
| CS(=O)(=O)COC(=O)OC(Cl)CN + Cl (hydrogen chloride) ⇌ CS(=O)(=O)COC(=O)OCCN + ClCl (chlorine) | 119 | 118 |
| CCOC(=O)OCS(C)(=O)=O + CN (methylamine) ⇌ CS(=O)(=O)COC(=O)OCCN + C (methane) | -22 | -10 |